**Conformers of CC(=O)NCCc1cccc(C(C)(C)C)c1, calculated (gas phase, atoms numbered as in the SMILES, hydrogens last, ±0.1 kcal/mol)**

conformer	shape	energy above the lowest (kcal/mol)
1	C1-C2-N4-C5 173°; C2-N4-C5-C6 -76°; N4-C5-C6-C7 -57°; C5-C6-C7-C8 -82°; C10-C11-C12-C13 -121°	0.00
2	C1-C2-N4-C5 173°; C2-N4-C5-C6 -74°; N4-C5-C6-C7 -56°; C5-C6-C7-C8 -83°; C10-C11-C12-C13 -180°	0.23
3	C1-C2-N4-C5 -172°; C2-N4-C5-C6 77°; N4-C5-C6-C7 57°; C5-C6-C7-C8 -99°; C10-C11-C12-C13 -61°	0.58
4	C1-C2-N4-C5 -177°; C2-N4-C5-C6 79°; N4-C5-C6-C7 -174°; C5-C6-C7-C8 -98°; C10-C11-C12-C13 1°	1.20
5	C1-C2-N4-C5 174°; C2-N4-C5-C6 158°; N4-C5-C6-C7 59°; C5-C6-C7-C8 -108°; C10-C11-C12-C13 179°	1.26